**Effects of one substituent (calculated, gas phase, 298.15 K, machine-learned potential, ±0.02 eV)**

**Bond dissociation enthalpy**

{"substituent": "phenyl", "molecule": "C=COC(=O)Cc1ccccc1", "product": "[CH]=COC(=O)Cc1ccccc1 + [H]", "bond_dissociation_enthalpy_ev": 4.948}
{"substituent": "tert-butyl", "molecule": "C=COC(=O)CC(C)(C)C", "product": "[CH]=COC(=O)CC(C)(C)C + [H]", "bond_dissociation_enthalpy_ev": 4.946}
{"substituent": "methylsulfinyl", "molecule": "C=COC(=O)CS(C)=O", "product": "[CH]=COC(=O)CS(C)=O + [H]", "bond_dissociation_enthalpy_ev": 4.958}
{"substituent": "carbamoyl", "molecule": "C=COC(=O)CC(N)=O", "product": "[CH]=COC(=O)CC(N)=O + [H]", "bond_dissociation_enthalpy_ev": 4.958}
{"substituent": "2-thienyl", "molecule": "C=COC(=O)Cc1cccs1", "product": "[CH]=COC(=O)Cc1cccs1 + [H]", "bond_dissociation_enthalpy_ev": 4.953}

**Hydrolysis of the C(=O)-N bond with O**

{"substituent": "mercapto", "molecule": "CN(CS)C(=O)Cc1ccccc1", "product": "CNCS + O=C(O)Cc1ccccc1", "reaction_enthalpy_ev": 0.294}
{"substituent": "carboxy", "molecule": "CN(CC(=O)O)C(=O)Cc1ccccc1", "product": "CNCC(=O)O + O=C(O)Cc1ccccc1", "reaction_enthalpy_ev": 0.295}
{"substituent": "acetoxy", "molecule": "CC(=O)OCN(C)C(=O)Cc1ccccc1", "product": "CNCOC(C)=O + O=C(O)Cc1ccccc1", "reaction_enthalpy_ev": 0.213}
{"substituent": "chloro", "molecule": "CN(CCl)C(=O)Cc1ccccc1", "product": "CNCCl + O=C(O)Cc1ccccc1", "reaction_enthalpy_ev": 0.158}
{"substituent": "methylthio", "molecule": "CSCN(C)C(=O)Cc1ccccc1", "product": "CNCSC + O=C(O)Cc1ccccc1", "reaction_enthalpy_ev": 0.326}

**Proton affinity**

{"substituent": "methoxycarbonyl", "molecule": "COC(=O)c1nccc(C=O)n1", "product": "COC(=O)c1nccc(C=O)[nH+]1", "proton_affinity_ev": 9.249}
{"substituent": "cyclopropyl", "molecule": "O=Cc1ccnc(C2CC2)n1", "product": "O=Cc1ccnc(C2CC2)[nH+]1", "proton_affinity_ev": 9.345}
{"substituent": "acetoxy", "molecule": "CC(=O)Oc1nccc(C=O)n1", "product": "CC(=O)Oc1nccc(C=O)[nH+]1", "proton_affinity_ev": 9.274}
{"substituent": "ethyl", "molecule": "CCc1nccc(C=O)n1", "product": "CCc1nccc(C=O)[nH+]1", "proton_affinity_ev": 9.337}
{"substituent": "tert-butyl", "molecule": "CC(C)(C)c1nccc(C=O)n1", "product": "CC(C)(C)c1nccc(C=O)[nH+]1", "proton_affinity_ev": 9.472}